**Enthalpies of homolysis of CC(=O)Oc1cccc(S(=O)(=O)NCC=O)c1, calculated (isolated molecules, 298.15 K, ±0.6 kcal/mol)**

bond: radicals formed | enthalpy of homolysis (kcal/mol)
N-S: CC(=O)Oc1cccc([S](=O)=O)c1 + [NH]CC=O | 76.8
C-O: acetyl radical, C[C]=O + [O]c1cccc(S(=O)(=O)NCC=O)c1 | 79.8
C-C: [CH2]NS(=O)(=O)c1cccc(OC(C)=O)c1 + formyl radical, [CH]=O | 80.6
C-H: CC(=O)Oc1cccc(S(=O)(=O)N[CH]C=O)c1 + hydrogen atom, [H] | 82.7
C-N: CC(=O)Oc1cccc(S([NH])(=O)=O)c1 + [CH2]C=O | 85.0
C-S: CC(=O)Oc1c[c]ccc1 + O=CCN[S](=O)=O | 87.8
C-H: CC(=O)Oc1cccc(S(=O)(=O)NC[C]=O)c1 + hydrogen atom, [H] | 91.9
C-C: methyl radical, [CH3] + O=[C]Oc1cccc(S(=O)(=O)NCC=O)c1 | 96.5
C-H: [CH2]C(=O)Oc1cccc(S(=O)(=O)NCC=O)c1 + hydrogen atom, [H] | 100.2
C-O: CC([O])=O + O=CCNS(=O)(=O)c1c[c]ccc1 | 102.4
N-H: CC(=O)Oc1cccc(S(=O)(=O)[N]CC=O)c1 + hydrogen atom, [H] | 107.0
C-H: CC(=O)Oc1c[c]cc(S(=O)(=O)NCC=O)c1 + hydrogen atom, [H] | 113.5
C-H: CC(=O)Oc1[c]c(S(=O)(=O)NCC=O)ccc1 + hydrogen atom, [H] | 114.4
C-H: CC(=O)Oc1[c]ccc(S(=O)(=O)NCC=O)c1 + hydrogen atom, [H] | 115.1
C-H: CC(=O)Oc1cc[c]c(S(=O)(=O)NCC=O)c1 + hydrogen atom, [H] | 115.5